Reaction enthalpies from bond strengths (calculated, isolated molecules, 298.15 K, bond dissociation enthalpies in kcal/mol, machine-learned potential, ±0.5 kcal/mol):

COCC=CC(C)(C)C + methane, C -> CCOCC=CC(C)(C)C + hydrogen, [H][H]
Broken: C-H in COCC=CC(C)(C)C 96.0, C-H in methane, C 104.7
Formed: C-C in CCOCC=CC(C)(C)C 87.1, H-H in hydrogen, [H][H] 104.1
ΔH = 200.7 - 191.2 = 9.5 kcal/mol